Effects of one substituent, calculated (isolated molecules, 298.15 K, ±2 kJ/mol)

Bond dissociation enthalpy

substituent: molecule, product, bond dissociation enthalpy (kJ/mol)
phenyl: OCC(Cc1ccc(F)cc1)c1ccccc1, OC[CH]c1ccccc1 + [CH2]c1ccc(F)cc1, 284.5
amino: NC(CO)Cc1ccc(F)cc1, N[CH]CO + [CH2]c1ccc(F)cc1, 305.0
methoxycarbonyl: COC(=O)C(CO)Cc1ccc(F)cc1, COC(=O)[CH]CO + [CH2]c1ccc(F)cc1, 308.4
tert-butyl: CC(C)(C)C(CO)Cc1ccc(F)cc1, CC(C)(C)[CH]CO + [CH2]c1ccc(F)cc1, 315.8
benzyl: OCC(Cc1ccccc1)Cc1ccc(F)cc1, OC[CH]Cc1ccccc1 + [CH2]c1ccc(F)cc1, 325.7
H: OCCCc1ccc(F)cc1, [CH2]CO + [CH2]c1ccc(F)cc1, 327.6
chloro: OCC(Cl)Cc1ccc(F)cc1, OC[CH]Cl + [CH2]c1ccc(F)cc1, 329.3

Deprotonation enthalpy

substituent: molecule, product, deprotonation enthalpy (kJ/mol)
hydroperoxy: CC(O)COO, CC([O-])COO, 1478.7
carbamoyl: CC(O)CC(N)=O, CC([O-])CC(N)=O, 1488.5
bromo: CC(O)CBr, CC([O-])CBr, 1522.6
formyl: CC(O)CC=O, CC([O-])CC=O, 1535.7
methylthio: CSCC(C)O, CSCC(C)[O-], 1548.7
methoxy: COCC(C)O, COCC(C)[O-], 1566.0
dimethylamino: CC(O)CN(C)C, CC([O-])CN(C)C, 1570.8
H: CC(C)O (2-propanol), CC(C)[O-], 1577.6

Proton affinity

substituent: molecule, product, proton affinity (kJ/mol)
cyano: CCCN(C)C(=O)CC#N, CCCN(C)C(=[OH+])CC#N, 880.3
bromo: CCCN(C)C(=O)CBr, CCCN(C)C(=[OH+])CBr, 909.2
H: CCCN(C)C(C)=O, CCCN(C)C(C)=[OH+], 922.9
ethyl: CCCC(=O)N(C)CCC, CCCC(=[OH+])N(C)CCC, 932.7
vinyl: C=CCC(=O)N(C)CCC, C=CCC(=[OH+])N(C)CCC, 937.4
phenyl: CCCN(C)C(=O)Cc1ccccc1, CCCN(C)C(=[OH+])Cc1ccccc1, 944.5
methoxy: CCCN(C)C(=O)COC, CCCN(C)C(=[OH+])COC, 947.3
carbamoyl: CCCN(C)C(=O)CC(N)=O, CCCN(C)C(=[OH+])CC(N)=O, 954.1